## Conformers, computed (isolated molecules, atoms numbered as in the SMILES, hydrogens last, machine-learned potential, ±0.4 kJ/mol)

### C[C@@H]([C@H]1NCCS1)N1CCC[C@@H]1C(F)F

conformer  shape                                                                                   energy above the lowest (kJ/mol)
1          C1-C2-C3-N4 92°; C1-C2-N8-C9 -25°; C11-C12-C13-F14 68°; hydrogen bond N4-H···N8 2.19 Å  0.00
2          C1-C2-C3-N4 168°; C1-C2-N8-C9 -62°; C11-C12-C13-F14 71°                                 1.06
3          C1-C2-C3-N4 -63°; C1-C2-N8-C9 49°; C11-C12-C13-F14 72°                                  1.59
4          C1-C2-C3-N4 72°; C1-C2-N8-C9 20°; C11-C12-C13-F14 61°; hydrogen bond N4-H···N8 2.28 Å   5.24
5          C1-C2-C3-N4 173°; C1-C2-N8-C9 -69°; C11-C12-C13-F14 172°                                5.67

### CP(C)/C=C/C=C/C(C)(C)C

conformer  shape                                                  energy above the lowest (kJ/mol)
1          C1-P2-C4-C5 -131°; C4-C5-C6-C7 180°; C6-C7-C8-C9 121°  0.00
2          C1-P2-C4-C5 50°; C4-C5-C6-C7 -180°; C6-C7-C8-C9 121°   11.92
3          C1-P2-C4-C5 134°; C4-C5-C6-C7 -31°; C6-C7-C8-C9 1°     12.62
4          C1-P2-C4-C5 169°; C4-C5-C6-C7 29°; C6-C7-C8-C9 -124°   19.91

### CP(C)/C=C\C=C/C(C)(C)C

conformer  shape                                                  energy above the lowest (kJ/mol)
1          C1-P2-C4-C5 123°; C4-C5-C6-C7 -176°; C6-C7-C8-C9 60°   0.00
2          C1-P2-C4-C5 -177°; C4-C5-C6-C7 -174°; C6-C7-C8-C9 59°  1.60
3          C1-P2-C4-C5 -80°; C4-C5-C6-C7 168°; C6-C7-C8-C9 127°   3.31

### CP(C)C(O)(O)CS

conformer  shape                                                                                         energy above the lowest (kJ/mol)
1          C1-P2-C4-O5 75°; P2-C4-O5-H15 59°; P2-C4-O6-H16 170°; P2-C4-C7-S8 -172°; C4-C7-S8-H19 -62°    0.00
2          C1-P2-C4-O5 -54°; P2-C4-O5-H15 74°; P2-C4-O6-H16 161°; P2-C4-C7-S8 -167°; C4-C7-S8-H19 -63°   1.26
3          C1-P2-C4-O5 -166°; P2-C4-O5-H15 74°; P2-C4-O6-H16 166°; P2-C4-C7-S8 -174°; C4-C7-S8-H19 -63°  1.94
4          C1-P2-C4-O5 -64°; P2-C4-O5-H15 75°; P2-C4-O6-H16 170°; P2-C4-C7-S8 -173°; C4-C7-S8-H19 105°   9.56
5          C1-P2-C4-O5 -168°; P2-C4-O5-H15 -79°; P2-C4-O6-H16 -77°; P2-C4-C7-S8 68°; C4-C7-S8-H19 -63°   12.39

### NCNS(=O)(=O)CCO

conformer  shape                                                                                                                       energy above the lowest (kJ/mol)
1          H10-N1-C2-N3 -131°; N1-C2-N3-S4 -76°; C2-N3-S4-O5 -173°; N3-S4-C7-C8 57°; S4-C7-C8-O9 -63°; hydrogen bond O9-H···N1 2.04 Å  0.00
2          H10-N1-C2-N3 -53°; N1-C2-N3-S4 167°; C2-N3-S4-O5 21°; N3-S4-C7-C8 168°; S4-C7-C8-O9 -75°; hydrogen bond O9-H···O5 2.08 Å    8.67
3          H10-N1-C2-N3 76°; N1-C2-N3-S4 -178°; C2-N3-S4-O5 -2°; N3-S4-C7-C8 -66°; S4-C7-C8-O9 -71°; hydrogen bond O9-H···O5 2.03 Å    9.41
4          H10-N1-C2-N3 -55°; N1-C2-N3-S4 144°; C2-N3-S4-O5 9°; N3-S4-C7-C8 -171°; S4-C7-C8-O9 74°; hydrogen bond O9-H···O6 2.10 Å     10.44
5          H10-N1-C2-N3 170°; N1-C2-N3-S4 164°; C2-N3-S4-O5 -179°; N3-S4-C7-C8 70°; S4-C7-C8-O9 -66°                                   11.33

### CCC=C=Cc1ccc(C#N)cc1

conformer  shape                               energy above the lowest (kJ/mol)
1          C1-C2-C3-C4 -1°; C4-C5-C6-C7 0°     0.00
2          C1-C2-C3-C4 117°; C4-C5-C6-C7 179°  1.80
3          C1-C2-C3-C4 120°; C4-C5-C6-C7 3°    1.85
4          C1-C2-C3-C4 117°; C4-C5-C6-C7 0°    2.02